**Bond strengths (computed, gas phase, 298.15 K, machine-learned potential, ±0.5 kcal/mol)**

CCCC(=O)N(C)CC(C)(C)C

bond: radicals formed | bond dissociation enthalpy (kcal/mol)
- C-C: [CH2]N(C)C(=O)CCC + C[C](C)C (tert-butyl radical) | 80.2
- C-C: [CH2]CC + CN([C]=O)CC(C)(C)C | 85.4
- C-C: [CH2]C (ethyl radical) + [CH2]C(=O)N(C)CC(C)(C)C | 85.8
- C-C: CCCC(=O)N(C)C[C](C)C + [CH3] (methyl radical) | 87.0
- C-N: CCCC(=O)[N]CC(C)(C)C + [CH3] (methyl radical) | 87.2
- C-N: CCC[C]=O + C[N]CC(C)(C)C | 89.2
- C-C: [CH3] (methyl radical) + [CH2]CC(=O)N(C)CC(C)(C)C | 89.9
- C-N: CCCC(=O)[N]C + [CH2]C(C)(C)C | 90.1
- C-H: [CH2]N(CC(C)(C)C)C(=O)CCC + [H] (hydrogen atom) | 91.5
- C-H: CC[CH]C(=O)N(C)CC(C)(C)C + [H] (hydrogen atom) | 94.4
- C-H: CCCC(=O)N(C)[CH]C(C)(C)C + [H] (hydrogen atom) | 96.7
- C-H: C[CH]CC(=O)N(C)CC(C)(C)C + [H] (hydrogen atom) | 99.0
- C-H: [CH2]CCC(=O)N(C)CC(C)(C)C + [H] (hydrogen atom) | 101.6
- C-H: [CH2]C(C)(C)CN(C)C(=O)CCC + [H] (hydrogen atom) | 102.7

CCCC(=O)N(C)CC(C)=O

- C-C: [CH2]N(C)C(=O)CCC + C[C]=O (acetyl radical) | 77.2
- C-N: CCCC(=O)[N]C + [CH2]C(C)=O | 84.5
- C-C: CCCC(=O)N(C)C[C]=O + [CH3] (methyl radical) | 85.3
- C-C: [CH2]C (ethyl radical) + [CH2]C(=O)N(C)CC(C)=O | 86.1
- C-C: [CH2]CC + CC(=O)CN(C)[C]=O | 87.1
- C-H: CCCC(=O)N(C)[CH]C(C)=O + [H] (hydrogen atom) | 87.5
- C-C: [CH3] (methyl radical) + [CH2]CC(=O)N(C)CC(C)=O | 89.7
- C-N: CCCC(=O)[N]CC(C)=O + [CH3] (methyl radical) | 89.9
- C-N: CCC[C]=O + C[N]CC(C)=O | 91.5
- C-H: [CH2]N(CC(C)=O)C(=O)CCC + [H] (hydrogen atom) | 93.0
- C-H: CC[CH]C(=O)N(C)CC(C)=O + [H] (hydrogen atom) | 94.8
- C-H: [CH2]C(=O)CN(C)C(=O)CCC + [H] (hydrogen atom) | 96.8
- C-H: C[CH]CC(=O)N(C)CC(C)=O + [H] (hydrogen atom) | 99.0
- C-H: [CH2]CCC(=O)N(C)CC(C)=O + [H] (hydrogen atom) | 101.6

CCCC(=O)N(C)CC(F)(F)F

- C-C: [CH2]C (ethyl radical) + [CH2]C(=O)N(C)CC(F)(F)F | 86.0
- C-C: [CH2]CC + CN([C]=O)CC(F)(F)F | 86.9
- C-N: CCCC(=O)[N]CC(F)(F)F + [CH3] (methyl radical) | 89.7
- C-C: [CH3] (methyl radical) + [CH2]CC(=O)N(C)CC(F)(F)F | 90.0
- C-N: CCC[C]=O + C[N]CC(F)(F)F | 90.4
- C-N: CCCC(=O)[N]C + [CH2]C(F)(F)F | 90.5
- C-C: [CH2]N(C)C(=O)CCC + F[C](F)F | 92.2
- C-H: [CH2]N(CC(F)(F)F)C(=O)CCC + [H] (hydrogen atom) | 93.3
- C-H: CCCC(=O)N(C)[CH]C(F)(F)F + [H] (hydrogen atom) | 94.5
- C-H: CC[CH]C(=O)N(C)CC(F)(F)F + [H] (hydrogen atom) | 94.6
- C-H: C[CH]CC(=O)N(C)CC(F)(F)F + [H] (hydrogen atom) | 99.1
- C-H: [CH2]CCC(=O)N(C)CC(F)(F)F + [H] (hydrogen atom) | 101.5
- C-F: CCCC(=O)N(C)C[C](F)F + [F] (fluorine atom) | 127.5

CCCC(=O)N(C)CC(N)=O

- C-C: [CH2]N(C)C(=O)CCC + N[C]=O | 82.7
- C-C: [CH2]C (ethyl radical) + [CH2]C(=O)N(C)CC(N)=O | 85.8
- C-C: [CH2]CC + CN([C]=O)CC(N)=O | 87.8
- C-N: CCCC(=O)[N]C + [CH2]C(N)=O | 88.6
- C-C: [CH3] (methyl radical) + [CH2]CC(=O)N(C)CC(N)=O | 89.9
- C-N: CCC[C]=O + C[N]CC(N)=O | 90.2
- C-N: CCCC(=O)[N]CC(N)=O + [CH3] (methyl radical) | 90.3
- C-H: [CH2]N(CC(N)=O)C(=O)CCC + [H] (hydrogen atom) | 93.0
- C-H: CC[CH]C(=O)N(C)CC(N)=O + [H] (hydrogen atom) | 94.3
- C-H: CCCC(=O)N(C)[CH]C(N)=O + [H] (hydrogen atom) | 94.3
- C-H: C[CH]CC(=O)N(C)CC(N)=O + [H] (hydrogen atom) | 99.2
- C-N: CCCC(=O)N(C)C[C]=O + [NH2] (amino radical) | 101.1
- C-H: [CH2]CCC(=O)N(C)CC(N)=O + [H] (hydrogen atom) | 101.7
- N-H: CCCC(=O)N(C)CC([NH])=O + [H] (hydrogen atom) | 115.2